Conformers, computed (isolated molecules, atoms numbered as in the SMILES, hydrogens last, ±0.004 eV):

**N/C=C/[C@H]1C[C@@H]1c1ccc(C(F)(F)F)cc1**

conformer	shape	relative energy (eV)
1	H17-N1-C2-C3 19°; C2-C3-C4-C5 154°; C5-C6-C7-C8 -29°; C9-C10-C11-F12 179°	0.000
2	H17-N1-C2-C3 149°; C2-C3-C4-C5 30°; C5-C6-C7-C8 -31°; C9-C10-C11-F12 -75°	0.006
3	H17-N1-C2-C3 18°; C2-C3-C4-C5 29°; C5-C6-C7-C8 151°; C9-C10-C11-F12 31°	0.006
4	H17-N1-C2-C3 -147°; C2-C3-C4-C5 -103°; C5-C6-C7-C8 -133°; C9-C10-C11-F12 -89°	0.067
5	H17-N1-C2-C3 -147°; C2-C3-C4-C5 -102°; C5-C6-C7-C8 -140°; C9-C10-C11-F12 10°	0.069

**N/C=C\[C@H]1C[C@H]1c1ccc(C(F)(F)F)cc1**

conformer	shape	relative energy (eV)
1	H17-N1-C2-C3 154°; C2-C3-C4-C5 47°; C5-C6-C7-C8 19°; C9-C10-C11-F12 107°	0.000
2	H17-N1-C2-C3 -21°; C2-C3-C4-C5 -168°; C5-C6-C7-C8 -45°; C9-C10-C11-F12 31°	0.017
3	H17-N1-C2-C3 -21°; C2-C3-C4-C5 -168°; C5-C6-C7-C8 137°; C9-C10-C11-F12 4°	0.019
4	H17-N1-C2-C3 -152°; C2-C3-C4-C5 66°; C5-C6-C7-C8 153°; C9-C10-C11-F12 39°	0.027
5	H17-N1-C2-C3 25°; C2-C3-C4-C5 -174°; C5-C6-C7-C8 145°; C9-C10-C11-F12 -160°	0.039

**N/C=C\[C@H]1C[C@@H]1c1ccc(C(F)(F)F)cc1**

conformer	shape	relative energy (eV)
1	H17-N1-C2-C3 20°; C2-C3-C4-C5 -140°; C5-C6-C7-C8 147°; C9-C10-C11-F12 -152°	0.000
2	H17-N1-C2-C3 155°; C2-C3-C4-C5 -141°; C5-C6-C7-C8 -31°; C9-C10-C11-F12 -23°	0.000
3	H17-N1-C2-C3 -19°; C2-C3-C4-C5 61°; C5-C6-C7-C8 147°; C9-C10-C11-F12 -27°	0.035
4	H17-N1-C2-C3 -152°; C2-C3-C4-C5 64°; C5-C6-C7-C8 -134°; C9-C10-C11-F12 -50°	0.084

**N/C=C/[C@H]1C[C@H]1c1ccccc1**

conformer	shape	relative energy (eV)
1	H13-N1-C2-C3 -146°; C2-C3-C4-C5 145°; C5-C6-C7-C8 -34°	0.000
2	H13-N1-C2-C3 -146°; C2-C3-C4-C5 146°; C5-C6-C7-C8 -39°	0.001
3	H13-N1-C2-C3 18°; C2-C3-C4-C5 148°; C5-C6-C7-C8 139°	0.001
4	H13-N1-C2-C3 147°; C2-C3-C4-C5 31°; C5-C6-C7-C8 154°	0.023

**N/C=C\[C@H]1C[C@H]1c1ccccc1**

conformer	shape	relative energy (eV)
1	H13-N1-C2-C3 152°; C2-C3-C4-C5 -138°; C5-C6-C7-C8 -158°	0.000
2	H13-N1-C2-C3 -20°; C2-C3-C4-C5 67°; C5-C6-C7-C8 -26°	0.058
3	H13-N1-C2-C3 -150°; C2-C3-C4-C5 -170°; C5-C6-C7-C8 -45°	0.061
4	H13-N1-C2-C3 25°; C2-C3-C4-C5 -166°; C5-C6-C7-C8 155°	0.071
5	H13-N1-C2-C3 156°; C2-C3-C4-C5 -173°; C5-C6-C7-C8 -35°	0.072

**N/C=C\[C@H]1C[C@@H]1c1ccccc1**

conformer	shape	relative energy (eV)
1	H13-N1-C2-C3 -154°; C2-C3-C4-C5 -126°; C5-C6-C7-C8 154°	0.000
2	H13-N1-C2-C3 -151°; C2-C3-C4-C5 61°; C5-C6-C7-C8 -33°	0.039
3	H13-N1-C2-C3 152°; C2-C3-C4-C5 -132°; C5-C6-C7-C8 -98°	0.060
4	H13-N1-C2-C3 -151°; C2-C3-C4-C5 64°; C5-C6-C7-C8 -122°	0.079